Geometry (calculated, gas phase, Å, at the energy minimum)

ClCNc1cccc(Cc2ccccc2)c1, C14H14ClN:

Rotational constants (GHz): 0.598, 0.379, 0.264

30
C14H14ClN
H 0.5813 0.2267 3.0053
N 2.3679 -0.4070 2.1957
C -2.7760 0.4571 -0.1813
H -0.9743 3.3528 -1.9779
H -0.1865 1.0347 -2.2742
Cl 1.4590 2.1679 1.9961
C -1.4847 2.5431 -1.4754
H -4.0661 1.9649 0.6380
C -1.1787 -1.2301 -1.1727
H -1.8417 -1.9145 -0.6386
H -0.0488 -0.1507 1.0194
H -1.2191 -1.5141 -2.2259
C 0.2377 -1.4190 -0.6759
C -3.2204 1.7659 -0.0054
H 3.8487 -1.9014 0.6367
C -2.5750 2.8116 -0.6515
C 2.8400 -1.7668 0.2676
H 3.1422 -2.9761 -1.4660
H -2.9135 3.8284 -0.5130
H 2.0579 0.7973 3.8204
C -1.0454 1.2380 -1.6471
C -1.6873 0.1785 -1.0023
H 3.3622 -0.2593 2.2442
H 0.8330 -2.6745 -2.3103
C 1.1396 -2.2043 -1.3856
C 1.9400 -0.9769 0.9887
H -3.2797 -0.3554 0.3272
C 2.4381 -2.3723 -0.9109
C 0.6457 -0.8015 0.5072
C 1.6041 0.5570 2.8676

Clc1cccc(NCBr)c1, C7H7BrClN:

Rotational constants (GHz): 1.249, 0.425, 0.340

17
C7H7BrClN
C -0.5240 0.5691 -0.5862
H -0.2690 0.9483 -1.5634
C -1.8254 0.7134 -0.1216
H 1.8583 1.0882 -1.7577
H 3.2701 0.0219 -1.5146
Cl -2.9704 1.5401 -1.1235
H -3.2555 0.3315 1.4277
C -2.2352 0.2063 1.1007
C 0.4063 -0.0951 0.2113
N 1.7433 -0.2311 -0.1735
H 0.7337 -1.1305 2.0644
C -1.2973 -0.4670 1.8786
H 2.2147 -1.0117 0.2515
C 0.0097 -0.6163 1.4462
C 2.1941 0.1060 -1.4505
H -1.5922 -0.8752 2.8345
Br 1.5385 -1.0978 -2.9239

Clc1cccc(NCCc2ccccc2)c1, C14H14ClN:

Rotational constants (GHz): 0.806, 0.267, 0.218

30
C14H14ClN
H 2.0511 -1.1386 1.5587
H 2.8688 -0.2614 0.2849
C -2.5062 0.3294 1.6195
C 1.6311 0.2981 -2.1079
C 0.8129 -0.6618 -1.5019
C -1.2681 0.6326 1.0613
Cl -1.9839 -1.2285 -4.3007
H -0.9653 -1.8601 -1.7542
C -0.3115 -1.1227 -2.2002
H 1.9079 1.2965 1.9281
H 1.1274 1.5167 0.3656
C -0.1043 0.5692 1.8286
H -3.3977 0.3852 1.0105
C 1.3326 0.7670 -3.3819
H -1.2022 0.9224 0.0198
H 0.3013 -1.6650 0.1557
H 1.9784 1.5056 -3.8356
H -3.5578 -0.2708 3.3933
C 1.8883 -0.4726 0.7115
C -0.5842 -0.6364 -3.4657
H -0.0135 0.6722 -5.0706
H 0.6866 0.1462 3.7782
C 1.2378 0.8285 1.2046
C -2.5967 -0.0397 2.9569
H -1.5061 -0.3841 4.7743
C -0.2077 0.1960 3.1693
H 2.5022 0.6765 -1.5945
C -1.4432 -0.1041 3.7320
C 0.2240 0.3105 -4.0825
N 1.0979 -1.2066 -0.2572

Clc1cccc(NCc2ccccc2)c1, C13H12ClN:

Rotational constants (GHz): 0.823, 0.341, 0.275

27
C13H12ClN
Cl -0.6510 -2.6109 -2.8034
H -0.8097 -0.7441 -0.7203
C -0.6954 1.5057 0.4975
C 0.5314 -1.4531 0.8257
H 1.9516 -2.4225 2.1175
C 1.6962 -3.5024 0.2848
H -0.3777 4.2718 -2.1980
H 1.6386 3.4249 -1.0396
C -0.1154 -1.5102 -0.4115
C 0.1627 -2.5646 -1.2726
N 0.3154 -0.4049 1.7107
H 2.3999 -4.2742 0.5630
H -2.5999 3.3359 -1.6349
C 0.6647 3.0264 -0.7921
H -0.9977 0.9405 2.5301
H 1.2488 -4.3750 -1.6450
C 1.0581 -3.5706 -0.9521
H 1.4309 1.6469 0.6711
C 0.5517 2.0325 0.1740
C -1.8258 1.9825 -0.1626
C 1.4432 -2.4634 1.1629
C -0.4677 3.5037 -1.4433
H -2.7973 1.5647 0.0719
C -1.7156 2.9786 -1.1263
H 0.5552 -0.6275 2.6606
C -0.8458 0.4477 1.5690
H -1.7494 -0.1385 1.3630